## Proton affinities, calculated (gas phase, 298.15 K, machine-learned potential, ±2 kJ/mol)

### CN(C)CNC(=O)c1cccc(N(C)C)c1

ion formed: atom, proton affinity (kJ/mol)
CN(C)c1cccc(C(=O)NC[NH+](C)C)c1: N, 995
CN(C)CNC(=[OH+])c1cccc(N(C)C)c1: O, 969
CN(C)CNC(=O)c1cccc([NH+](C)C)c1: N, 940

### C[Si](C)(C)C=CB(O)O

C[Si](C)(C)C=CB(O)[OH2+]: O, 776